Bond dissociation enthalpy by substituent, calculated (isolated molecules, 298.15 K, ±2 kJ/mol)

substituent: molecule; product; bond dissociation enthalpy (kJ/mol)
2-hydroxyethyl: CC(C)(C)C(CCCO)N=O; CC(C)(C)[C](CCCO)N=O + [H]; 277.8
hydroxymethyl: CC(C)(C)C(CCO)N=O; CC(C)(C)[C](CCO)N=O + [H]; 279.5
bromo: CC(C)(C)C(CBr)N=O; CC(C)(C)[C](CBr)N=O + [H]; 279.6
H: CC(N=O)C(C)(C)C; C[C](N=O)C(C)(C)C + [H]; 280.8
cyclobutyl: CC(C)(C)C(CC1CCC1)N=O; CC(C)(C)[C](CC1CCC1)N=O + [H]; 281.1
trifluoromethoxy: CC(C)(C)C(COC(F)(F)F)N=O; CC(C)(C)[C](COC(F)(F)F)N=O + [H]; 290.0